Computed electron affinities of radicals (isolated molecules, 298.15 K, machine-learned potential, ±0.6 kcal/mol)

| radical | anion | electron affinity (kcal/mol) |
| --- | --- | --- |
| CC[N]C(=O)C(CC=O)NC(C)=O | CC[N-]C(=O)C(CC=O)NC(C)=O | 79.7 |
| CCNC(=O)[C](CC=O)NC(C)=O | CCNC(=O)[C-](CC=O)NC(C)=O | 40.8 |
| CCNC(=O)C([CH]C=O)NC(C)=O | CCNC(=O)C([CH-]C=O)NC(C)=O | 64.2 |
| CCNC(=O)C(CC=O)[N]C(C)=O | CCNC(=O)C(CC=O)[N-]C(C)=O | 80.9 |
| [CH2]C(=O)NC(CC=O)C(=O)NCC | [CH2-]C(=O)NC(CC=O)C(=O)NCC | 50.7 |